# Conformers (computed, gas phase, atoms numbered as in the SMILES, hydrogens last, from a machine-learned potential, ±0.4 kJ/mol)

## COCCOC(=O)OCc1ccc([N+](=O)[O-])cc1

conformer,shape,relative energy (kJ/mol)
1,C1-O2-C3-C4 77°; O2-C3-C4-O5 63°; C3-C4-O5-C6 -96°; C4-O5-C6-O7 -9°; O5-C6-O8-C9 177°,0.00
2,C1-O2-C3-C4 178°; O2-C3-C4-O5 -67°; C3-C4-O5-C6 -81°; C4-O5-C6-O7 0°; O5-C6-O8-C9 177°,0.03
3,C1-O2-C3-C4 -179°; O2-C3-C4-O5 -176°; C3-C4-O5-C6 -84°; C4-O5-C6-O7 -1°; O5-C6-O8-C9 -177°,0.92
4,C1-O2-C3-C4 -178°; O2-C3-C4-O5 71°; C3-C4-O5-C6 -178°; C4-O5-C6-O7 -1°; O5-C6-O8-C9 176°,1.24
5,C1-O2-C3-C4 -177°; O2-C3-C4-O5 70°; C3-C4-O5-C6 -180°; C4-O5-C6-O7 -1°; O5-C6-O8-C9 -180°,3.12

## COCOC(=O)OC

conformer,shape,relative energy (kJ/mol)
1,C1-O2-C3-O4 -70°; O2-C3-O4-C5 180°; C3-O4-C5-O6 0°; O4-C5-O7-C8 -179°,0.00
2,C1-O2-C3-O4 71°; O2-C3-O4-C5 -151°; C3-O4-C5-O6 -2°; O4-C5-O7-C8 -180°,1.51
3,C1-O2-C3-O4 -167°; O2-C3-O4-C5 80°; C3-O4-C5-O6 7°; O4-C5-O7-C8 -179°,7.43
4,C1-O2-C3-O4 -68°; O2-C3-O4-C5 -75°; C3-O4-C5-O6 170°; O4-C5-O7-C8 -180°,7.68
5,C1-O2-C3-O4 69°; O2-C3-O4-C5 178°; C3-O4-C5-O6 180°; O4-C5-O7-C8 -180°,11.90

## COCOC(=O)OCC#N

conformer,shape,relative energy (kJ/mol)
1,C1-O2-C3-O4 -69°; O2-C3-O4-C5 -84°; C3-O4-C5-O6 -7°; O4-C5-O7-C8 177°; C5-O7-C8-C9 -80°,0.00
2,C1-O2-C3-O4 69°; O2-C3-O4-C5 83°; C3-O4-C5-O6 7°; O4-C5-O7-C8 179°; C5-O7-C8-C9 -79°,0.55
3,C1-O2-C3-O4 71°; O2-C3-O4-C5 -180°; C3-O4-C5-O6 -1°; O4-C5-O7-C8 -179°; C5-O7-C8-C9 79°,2.85
4,C1-O2-C3-O4 71°; O2-C3-O4-C5 177°; C3-O4-C5-O6 0°; O4-C5-O7-C8 179°; C5-O7-C8-C9 -180°,4.92
5,C1-O2-C3-O4 -70°; O2-C3-O4-C5 -83°; C3-O4-C5-O6 -8°; O4-C5-O7-C8 -1°; C5-O7-C8-C9 -71°,9.97

## COCOC(=O)OCC1CCC1

conformer,shape,relative energy (kJ/mol)
1,C1-O2-C3-O4 -68°; O2-C3-O4-C5 -86°; C3-O4-C5-O6 -7°; O4-C5-O7-C8 178°; C5-O7-C8-C9 -178°,0.00
2,C1-O2-C3-O4 68°; O2-C3-O4-C5 84°; C3-O4-C5-O6 9°; O4-C5-O7-C8 179°; C5-O7-C8-C9 -81°,1.04
3,C1-O2-C3-O4 -69°; O2-C3-O4-C5 -178°; C3-O4-C5-O6 2°; O4-C5-O7-C8 -177°; C5-O7-C8-C9 82°,2.92
4,C1-O2-C3-O4 70°; O2-C3-O4-C5 179°; C3-O4-C5-O6 -1°; O4-C5-O7-C8 179°; C5-O7-C8-C9 -179°,3.15
5,C1-O2-C3-O4 -69°; O2-C3-O4-C5 -178°; C3-O4-C5-O6 1°; O4-C5-O7-C8 -177°; C5-O7-C8-C9 95°,3.62

## COCOC(=O)OCCC#N

conformer,shape,relative energy (kJ/mol)
1,C1-O2-C3-O4 68°; O2-C3-O4-C5 83°; C3-O4-C5-O6 9°; O4-C5-O7-C8 -180°; C5-O7-C8-C9 -176°,0.00
2,C1-O2-C3-O4 -69°; O2-C3-O4-C5 -84°; C3-O4-C5-O6 -6°; O4-C5-O7-C8 179°; C5-O7-C8-C9 -176°,0.47
3,C1-O2-C3-O4 -72°; O2-C3-O4-C5 -178°; C3-O4-C5-O6 0°; O4-C5-O7-C8 -178°; C5-O7-C8-C9 -80°,1.33
4,C1-O2-C3-O4 -70°; O2-C3-O4-C5 -174°; C3-O4-C5-O6 1°; O4-C5-O7-C8 -179°; C5-O7-C8-C9 -178°,3.22

## COCOC(=O)OCF

conformer,shape,relative energy (kJ/mol)
1,C1-O2-C3-O4 75°; O2-C3-O4-C5 -102°; C3-O4-C5-O6 0°; O4-C5-O7-C8 175°; C5-O7-C8-F9 -83°,0.00
2,C1-O2-C3-O4 71°; O2-C3-O4-C5 179°; C3-O4-C5-O6 -2°; O4-C5-O7-C8 -176°; C5-O7-C8-F9 83°,1.53
3,C1-O2-C3-O4 68°; O2-C3-O4-C5 84°; C3-O4-C5-O6 8°; O4-C5-O7-C8 -179°; C5-O7-C8-F9 180°,6.85
4,C1-O2-C3-O4 169°; O2-C3-O4-C5 -81°; C3-O4-C5-O6 -7°; O4-C5-O7-C8 176°; C5-O7-C8-F9 -84°,9.54
5,C1-O2-C3-O4 -70°; O2-C3-O4-C5 -179°; C3-O4-C5-O6 1°; O4-C5-O7-C8 -179°; C5-O7-C8-F9 -179°,10.49